**Bonds broken and formed (calculated, isolated molecules, 298.15 K, bond dissociation enthalpies in kcal/mol, ±0.4 kcal/mol)**

COC1CC1=O + Cl → O=C1CC1OCCl + [H][H]; broken C-H in COC1CC1=O 97.5, Cl-H in Cl 103.0; formed C-Cl in O=C1CC1OCCl 83.8, H-H in [H][H] 104.1; ΔH 200.5 - 187.9 = 12.6 kcal/mol